**Electron affinities of radicals, calculated (isolated molecules, 298.15 K, ±2 kJ/mol)**

{"radical": "CSc1ccc(C[NH])o1", "anion": "CSc1ccc(C[NH-])o1", "electron_affinity_kj_per_mol": 109.2}
{"radical": "[CH2]C(=O)NC1CC(C(=O)OC)OC1=O", "anion": "[CH2-]C(=O)NC1CC(C(=O)OC)OC1=O", "electron_affinity_kj_per_mol": 186.7}
{"radical": "COC(=O)C1C[C](NC(C)=O)C(=O)O1", "anion": "COC(=O)C1C[C-](NC(C)=O)C(=O)O1", "electron_affinity_kj_per_mol": 188.7}
{"radical": "COC(=O)[C]1CC(NC(C)=O)C(=O)O1", "anion": "COC(=O)[C-]1CC(NC(C)=O)C(=O)O1", "electron_affinity_kj_per_mol": 188.8}
{"radical": "CC(=O)CC(=O)NC[S]", "anion": "CC(=O)CC(=O)NC[S-]", "electron_affinity_kj_per_mol": 257.5}
{"radical": "[CH2]C(=O)CC(=O)NCS", "anion": "[CH2-]C(=O)CC(=O)NCS", "electron_affinity_kj_per_mol": 257.7}
{"radical": "CC(=O)[CH]C(=O)NCS", "anion": "CC(=O)[CH-]C(=O)NCS", "electron_affinity_kj_per_mol": 290.6}
{"radical": "COC(=O)C1CC([N]C(C)=O)C(=O)O1", "anion": "COC(=O)C1CC([N-]C(C)=O)C(=O)O1", "electron_affinity_kj_per_mol": 308.3}
{"radical": "CC(=O)CC(=O)[N]CS", "anion": "CC(=O)CC(=O)[N-]CS", "electron_affinity_kj_per_mol": 336.6}